Distorted molecules: computed positions (Å) and forces (eV/Å, ±0.009); atoms in the order of the SMILES, hydrogens last

C=C/C=C(/C(=O)P(C)C)N(C)C

Energy above the relaxed shape: 8.724 eV

Positions:
C1 -3.061 -1.916 1.294
C2 -2.398 -1.593 0.382
C3 -1.165 -0.799 0.622
C4 -0.164 -0.567 -0.355
C5 1.139 0.239 0.177
O6 2.321 -0.093 -0.491
P7 1.017 1.068 1.864
C8 2.888 1.902 1.752
C9 -0.010 2.366 1.348
N10 -0.166 -0.745 -1.619
C11 -0.063 -2.215 -2.048
C12 0.134 0.360 -2.485
H13 -2.974 -2.221 2.404
H14 -4.069 -2.376 0.984
H15 -2.458 -1.708 -0.705
H16 -0.946 -0.598 1.746
H17 3.041 2.289 0.763
H18 3.590 1.106 1.915
H19 3.029 2.692 2.375
H20 -0.888 2.195 1.233
H21 -0.062 3.375 2.166
H22 0.162 3.055 0.520
H23 -0.597 -2.339 -2.907
H24 0.943 -2.159 -2.158
H25 -0.408 -2.909 -1.434
H26 1.068 0.147 -2.424
H27 0.018 1.294 -2.212
H28 -0.587 0.142 -3.501

Forces:
C1 -11.890 -7.397 10.891
C2 10.949 5.919 -10.302
C3 2.190 -0.634 0.642
C4 0.302 3.462 7.016
C5 3.955 -3.670 -2.564
O6 -6.153 2.221 3.500
P7 4.090 -0.278 -0.752
C8 -2.489 -2.551 -1.658
C9 8.077 8.279 2.716
N10 -4.303 -3.174 -1.350
C11 0.409 5.733 -1.288
C12 -5.464 -5.414 -4.698
H13 0.740 1.756 -1.758
H14 1.195 0.400 0.542
H15 -1.291 -0.097 0.365
H16 -0.133 -0.276 -2.158
H17 -0.176 -0.118 -0.721
H18 0.200 -0.314 0.210
H19 0.103 1.977 2.329
H20 -10.740 -2.948 -0.908
H21 0.303 -3.173 -1.459
H22 1.091 -0.671 -0.671
H23 -1.023 -0.198 -2.727
H24 3.197 -1.593 -0.908
H25 -1.270 -2.317 3.581
H26 6.937 -0.012 -2.470
H27 -1.532 4.260 2.256
H28 2.724 0.830 2.343

CP(C)[SiH2]Cc1ccc(F)cc1

Energy above the relaxed shape: 0.581 eV

Positions:
C1 -1.244 2.998 1.767
P2 -1.335 1.468 0.783
C3 -0.375 0.328 1.938
Si4 0.224 1.946 -0.751
C5 0.235 0.586 -2.060
C6 0.338 -0.817 -1.411
C7 -0.773 -1.541 -1.220
C8 -0.698 -2.756 -0.565
C9 0.539 -3.224 -0.143
F10 0.615 -4.378 0.499
C11 1.698 -2.490 -0.294
C12 1.577 -1.197 -0.992
H13 -0.258 3.240 2.058
H14 -1.881 2.957 2.705
H15 -1.659 3.817 1.158
H16 -0.223 -0.604 1.418
H17 0.554 0.767 2.199
H18 -0.953 0.168 2.817
H19 1.486 2.022 -0.125
H20 -0.175 3.216 -1.366
H21 -0.716 0.661 -2.642
H22 1.072 0.780 -2.734
H23 -1.736 -1.226 -1.532
H24 -1.533 -3.380 -0.429
H25 2.661 -2.821 0.027
H26 2.454 -0.637 -1.162

Forces:
C1 -1.928 0.623 0.574
P2 -0.099 -0.830 0.375
C3 -0.709 0.431 -1.405
Si4 -1.477 -0.643 -0.439
C5 -0.797 -0.478 0.027
C6 1.341 3.970 -1.645
C7 -1.382 -2.047 0.909
C8 0.976 -0.082 -0.156
C9 0.431 1.055 0.028
F10 -0.122 -0.976 0.364
C11 -0.557 2.644 -1.709
C12 0.110 -4.074 2.016
H13 1.164 0.354 0.343
H14 0.666 -0.204 -1.096
H15 0.217 -0.171 0.239
H16 0.135 -0.390 -0.011
H17 0.984 0.344 0.269
H18 -0.536 -0.169 0.673
H19 1.413 0.210 0.548
H20 0.075 0.296 -0.091
H21 0.751 -0.018 0.342
H22 -0.059 -0.150 -0.092
H23 -0.579 0.499 -0.361
H24 -0.974 -0.536 0.203
H25 0.255 -0.333 0.250
H26 0.698 0.674 -0.155

C[Si](C)(C)N(C(=O)O)c1ccncc1

Energy above the relaxed shape: 11.706 eV

Positions:
C1 -0.056 2.786 -0.338
Si2 -0.118 1.188 -0.909
C3 -1.114 1.110 -2.273
C4 1.807 0.527 -1.294
N5 -0.693 0.088 0.465
C6 -1.953 0.389 0.704
O7 -2.495 1.282 0.424
O8 -2.299 -0.557 1.803
C9 0.014 -0.972 0.809
C10 0.770 -1.108 2.110
C11 1.423 -2.017 2.557
N12 1.509 -3.232 1.639
C13 0.985 -3.299 0.714
C14 0.155 -2.201 0.040
H15 0.396 3.662 -1.041
H16 -1.053 3.524 -0.004
H17 0.590 2.754 0.446
H18 -0.327 1.648 -3.283
H19 -2.117 1.434 -2.395
H20 -1.155 -0.004 -2.891
H21 2.138 1.214 -2.049
H22 1.507 -0.384 -1.513
H23 2.198 0.519 -0.459
H24 -3.109 -0.272 1.989
H25 0.632 -0.086 2.734
H26 1.955 -2.110 3.328
H27 1.057 -4.137 0.179
H28 -0.400 -2.487 -0.913

Forces:
C1 -2.860 8.718 -0.965
Si2 3.818 -3.593 1.704
C3 0.533 -3.160 -9.042
C4 -6.576 4.663 -5.465
N5 1.487 3.759 -4.119
C6 6.662 -12.438 8.258
O7 -8.302 10.985 -4.232
O8 3.953 -0.147 -3.079
C9 2.921 -8.331 0.175
C10 -7.120 12.560 -2.680
C11 1.561 -9.471 -5.391
N12 13.300 3.131 25.793
C13 -13.550 2.669 -21.736
C14 -0.906 1.740 1.416
H15 -0.576 -2.505 1.069
H16 2.499 -2.820 -0.640
H17 1.825 0.410 2.733
H18 -2.452 -1.078 3.091
H19 -0.634 0.817 0.193
H20 0.195 2.624 2.055
H21 0.581 -0.247 -0.288
H22 -0.515 -4.442 -1.984
H23 4.542 0.322 7.963
H24 -5.445 1.390 1.758
H25 0.427 -2.327 -1.188
H26 3.809 -0.547 6.047
H27 0.005 -3.535 -2.749
H28 0.820 0.851 1.305

CC/C=C/N(C)CS(C)(=O)=O

Energy above the relaxed shape: 0.476 eV

Positions:
C1 -2.429 2.381 0.724
C2 -1.122 2.552 -0.044
C3 -0.067 1.612 0.343
C4 0.482 0.715 -0.472
N5 1.534 -0.141 -0.223
C6 2.092 -0.187 1.151
C7 1.629 -1.286 -1.022
S8 0.593 -2.749 -0.456
C9 -1.033 -2.123 -0.584
O10 0.809 -3.750 -1.485
O11 0.908 -3.025 0.873
H12 -2.253 2.465 1.781
H13 -2.798 1.362 0.532
H14 -3.197 3.101 0.403
H15 -0.791 3.608 0.084
H16 -1.310 2.480 -1.120
H17 0.237 1.608 1.395
H18 0.169 0.693 -1.479
H19 2.413 0.860 1.436
H20 2.916 -0.827 1.151
H21 1.318 -0.545 1.870
H22 1.372 -1.111 -1.994
H23 2.675 -1.703 -0.956
H24 -1.682 -2.966 -0.330
H25 -1.250 -1.902 -1.619
H26 -1.146 -1.275 0.046

Forces:
C1 -0.227 -0.569 -0.725
C2 -0.459 1.590 -0.663
C3 0.470 -0.465 1.441
C4 0.390 0.271 0.280
N5 0.311 0.583 1.359
C6 -1.953 1.966 -0.293
C7 1.532 -2.151 3.027
S8 1.143 0.853 -4.368
C9 -0.526 -1.226 -0.515
O10 -0.469 0.420 0.755
O11 0.369 -0.591 2.943
H12 -0.041 0.152 0.490
H13 -0.107 0.311 0.136
H14 0.344 -0.245 0.196
H15 0.005 -0.577 0.081
H16 -0.060 -0.159 0.044
H17 -0.063 0.127 -0.296
H18 -0.408 -0.088 -1.155
H19 -0.369 -1.185 -0.306
H20 1.246 -1.030 0.080
H21 0.644 0.225 -0.347
H22 -0.706 0.473 -2.627
H23 -1.044 0.217 -0.230
H24 0.023 0.236 0.336
H25 0.183 0.267 -0.235
H26 -0.229 0.595 0.591

O=COC[C@@H]1CO1

Energy above the relaxed shape: 0.414 eV

Positions:
O1 -1.654 0.571 -1.988
C2 -1.415 1.496 -1.243
O3 -0.932 1.359 0.062
C4 -0.619 0.047 0.465
C5 0.724 -0.339 -0.068
C6 1.483 -1.272 0.765
O7 1.880 0.158 0.707
H8 -1.685 2.488 -1.457
H9 -0.581 0.175 1.577
H10 -1.388 -0.588 0.157
H11 0.871 -0.458 -1.115
H12 1.172 -1.570 1.728
H13 2.160 -1.953 0.300

Forces:
O1 0.616 0.787 0.722
C2 -0.109 -2.847 1.441
O3 -0.947 1.692 -2.463
C4 1.502 1.523 1.317
C5 0.488 -0.777 2.039
C6 0.824 1.424 -0.480
O7 -1.253 -1.448 -0.947
H8 0.036 1.557 -0.084
H9 0.087 -0.646 -0.944
H10 -1.086 -1.334 -0.434
H11 0.019 0.423 -0.666
H12 -0.631 -0.170 0.828
H13 0.453 -0.185 -0.330

CC(C)[C@@H](Cl)Cc1ccccc1

Energy above the relaxed shape: 0.570 eV

Positions:
C1 0.060 -0.628 2.494
C2 0.871 0.123 1.448
C3 1.940 0.976 2.145
C4 1.405 -0.700 0.360
Cl5 2.562 -1.940 0.971
C6 0.437 -1.443 -0.503
C7 -0.546 -0.498 -1.184
C8 -0.052 0.284 -2.274
C9 -0.905 1.142 -2.907
C10 -2.174 1.317 -2.479
C11 -2.644 0.484 -1.496
C12 -1.840 -0.386 -0.810
H13 0.674 -1.403 2.996
H14 -0.351 -0.016 3.243
H15 -0.754 -1.169 2.025
H16 0.158 0.854 0.950
H17 2.626 0.372 2.680
H18 1.476 1.620 2.889
H19 2.517 1.571 1.416
H20 2.040 -0.038 -0.271
H21 0.967 -2.045 -1.275
H22 -0.132 -2.136 0.112
H23 0.990 0.191 -2.612
H24 -0.517 1.741 -3.764
H25 -2.865 1.984 -3.016
H26 -3.721 0.606 -1.091
H27 -2.232 -0.980 -0.035

Forces:
C1 0.781 -1.805 -0.750
C2 -1.430 2.068 1.267
C3 -0.415 0.442 -0.824
C4 1.842 -0.110 -1.331
Cl5 0.289 -0.101 0.239
C6 -1.068 -0.218 -0.880
C7 3.014 -0.151 -1.225
C8 0.246 -1.099 1.046
C9 2.144 1.384 -1.930
C10 -2.245 0.227 -0.642
C11 -3.440 1.077 1.666
C12 -0.242 0.094 -0.371
H13 -0.168 0.476 -0.245
H14 -0.418 1.038 0.819
H15 -0.259 -0.055 -0.052
H16 0.711 -0.732 0.378
H17 0.748 -0.786 0.431
H18 -0.070 0.225 -0.196
H19 -0.302 -0.094 0.337
H20 -0.395 -0.463 0.267
H21 -0.228 0.476 0.604
H22 0.028 -0.213 0.072
H23 -0.554 -0.081 0.257
H24 -0.393 -0.513 0.772
H25 0.441 -0.256 0.440
H26 1.789 -0.211 -1.010
H27 -0.410 -0.615 0.860

O=C(O)/C=C\C=N\CC(=O)O

Energy above the relaxed shape: 1.082 eV

Positions:
O1 0.394 2.562 -1.352
C2 -0.787 2.668 -1.296
O3 -1.433 3.729 -1.783
C4 -1.701 1.647 -0.583
C5 -1.328 0.538 0.019
C6 -0.009 0.118 0.176
N7 0.087 -1.021 0.812
C8 1.484 -1.535 0.993
C9 1.546 -2.999 0.831
O10 2.634 -3.636 0.739
O11 0.311 -3.650 0.900
H12 -0.767 4.241 -2.181
H13 -2.787 2.019 -0.671
H14 -2.079 -0.012 0.523
H15 0.848 0.670 -0.159
H16 2.187 -1.106 0.261
H17 1.777 -1.191 1.967
H18 -0.230 -2.958 0.982

Forces:
O1 1.769 -0.103 -0.334
C2 -1.420 -1.483 1.464
O3 -1.825 -1.208 0.747
C4 -2.088 3.782 -2.232
C5 -1.106 1.203 -0.050
C6 1.263 -2.951 1.548
N7 1.493 0.553 -0.777
C8 -0.895 1.759 -1.179
C9 2.461 -4.469 0.537
O10 -4.078 2.376 0.126
O11 5.718 -3.018 -0.753
H12 1.355 1.323 -0.911
H13 1.682 -1.079 0.436
H14 -0.489 -0.740 0.266
H15 0.196 0.256 -0.290
H16 -0.199 -0.017 0.252
H17 0.403 -0.354 0.623
H18 -4.240 4.168 0.527